# Isomers of C13H23N5O4, calculated (isolated molecules, 298.15 K, from a machine-learned potential, ±1.3 kJ/mol)

{"isomer": "CCO[C@@H](C[C@H]1C[C@@H](O)CCN(C(N)=O)C1)c1nonc1N", "relative_enthalpy_kj_per_mol": 0}
{"isomer": "CCO[C@@H](C[C@@H]1C[C@@H](O)CCN(C(N)=O)C1)c1nonc1N", "relative_enthalpy_kj_per_mol": 4}
{"isomer": "CCO[C@@H](C[C@H]1C[C@H](O)CCN(C(N)=O)C1)c1nonc1N", "relative_enthalpy_kj_per_mol": 16}
{"isomer": "CCO[C@@H](C[C@@H]1C[C@H](O)CCN(C(N)=O)C1)c1nonc1N", "relative_enthalpy_kj_per_mol": 26}